**Computed reaction energies (isolated molecules, 298.15 K, ±0.6 kcal/mol)**

reaction: reaction enthalpy (kcal/mol); Gibbs energy of reaction (kcal/mol)
Cc1c[nH]c(F)n1 + O[N+](=O)[O-] = Cc1nc(F)[nH]c1[N+](=O)[O-] + O: -28.6; -27.5
Cc1c[nH]c(F)n1 + ClCl = Fc1nc(CCl)c[nH]1 + Cl: -26.2; -25.8